**Vibrations, computed (gas phase, harmonic)**

**C[C@H]1C[C@H](C(=O)NCN[C@H]2CCC[C@@H]3C[C@H](C(C)(C)C)[C@H]32)CO1, C19H34N2O2**

Frequencies (harmonic, cm-1): 6, 15, 29, 34, 41, 54, 78, 108, 123, 134, 172, 194, 212, 226, 234, 239, 244, 260, 265, 280, 293, 296, 298, 322, 341, 353, 368, 381, 385, 423, 457, 468, 474, 487, 510, 544, 568, 586, 607, 646, 687, 751, 754, 761, 796, 820, 837, 848, 849, 859, 878, 909, 921, 926, 937, 947, 953, 960, 964, 976, 978, 999, 1006, 1016, 1040, 1049, 1053, 1067, 1077, 1081, 1094, 1100, 1108, 1116, 1122, 1144, 1158, 1164, 1168, 1182, 1206, 1215, 1220, 1234, 1241, 1248, 1254, 1258, 1260, 1272, 1290, 1301, 1306, 1308, 1310, 1312, 1338, 1356, 1360, 1365, 1373, 1377, 1384, 1394, 1394, 1396, 1401, 1406, 1408, 1419, 1425, 1429, 1443, 1479, 1484, 1486, 1488, 1490, 1492, 1493, 1494, 1500, 1502, 1506, 1510, 1513, 1516, 1525, 1536, 1546, 1730, 2945, 2995, 3001, 3005, 3009, 3015, 3021, 3023, 3029, 3033, 3036, 3042, 3044, 3054, 3062, 3064, 3071, 3073, 3083, 3085, 3088, 3092, 3096, 3101, 3103, 3113, 3118, 3118, 3123, 3131, 3133, 3148, 3522, 3648
Zero-point energy: 324.8 kcal/mol
Entropy at 298.15 K (vibrations below 60 cm^-1 counted as 60): 673.2 J/(mol K)
Rotational constants (GHz): 0.426, 0.125, 0.110

**C[C@H]1C[C@H](C(=O)Nc2ccccc2)CCCC[C@@H]1N, C16H24N2O**

Frequencies (harmonic, cm-1): 18, 30, 44, 64, 88, 122, 157, 171, 177, 212, 237, 248, 268, 273, 288, 303, 336, 354, 382, 404, 413, 414, 458, 470, 506, 518, 547, 600, 603, 625, 704, 740, 741, 763, 767, 818, 823, 845, 846, 858, 884, 896, 920, 922, 947, 964, 984, 992, 1006, 1015, 1025, 1029, 1050, 1063, 1072, 1094, 1109, 1121, 1138, 1145, 1164, 1173, 1179, 1194, 1200, 1219, 1249, 1257, 1268, 1283, 1306, 1319, 1333, 1341, 1352, 1355, 1360, 1376, 1387, 1394, 1400, 1405, 1406, 1428, 1429, 1472, 1484, 1490, 1498, 1500, 1506, 1514, 1522, 1534, 1564, 1644, 1653, 1654, 1748, 2986, 3005, 3020, 3024, 3029, 3030, 3035, 3039, 3044, 3060, 3063, 3080, 3084, 3093, 3112, 3137, 3163, 3186, 3196, 3210, 3256, 3477, 3567, 3630
Zero-point energy: 239.7 kcal/mol
Entropy at 298.15 K (vibrations below 60 cm^-1 counted as 60): 567.6 J/(mol K)
Rotational constants (GHz): 1.008, 0.155, 0.147

**C[C@H]1C[C@@H](C(=O)Nc2ccccc2)CCCC[C@H]1N, C16H24N2O**

Frequencies (harmonic, cm-1): 10, 30, 46, 64, 91, 138, 142, 155, 183, 222, 244, 259, 271, 276, 296, 310, 337, 340, 349, 373, 413, 416, 450, 480, 517, 530, 543, 592, 623, 628, 704, 736, 744, 759, 767, 802, 835, 843, 846, 860, 873, 895, 921, 934, 962, 976, 984, 993, 1006, 1015, 1026, 1032, 1051, 1061, 1072, 1108, 1112, 1120, 1136, 1143, 1147, 1172, 1178, 1191, 1199, 1230, 1239, 1263, 1265, 1294, 1315, 1322, 1333, 1338, 1353, 1363, 1364, 1369, 1379, 1393, 1398, 1404, 1410, 1422, 1432, 1471, 1487, 1491, 1498, 1503, 1517, 1518, 1520, 1534, 1563, 1644, 1653, 1660, 1751, 2938, 2993, 3016, 3025, 3026, 3028, 3032, 3044, 3056, 3063, 3078, 3084, 3090, 3098, 3100, 3110, 3163, 3186, 3196, 3210, 3256, 3506, 3590, 3638
Zero-point energy: 239.8 kcal/mol
Entropy at 298.15 K (vibrations below 60 cm^-1 counted as 60): 567.9 J/(mol K)
Rotational constants (GHz): 0.855, 0.156, 0.149

**C[C@H]1C[C@H](C(=O)Nc2ccns2)N[C@@H](NCc2ccccc2)N1, C16H21N5OS**

Frequencies (harmonic, cm-1): 15, 18, 30, 36, 43, 67, 95, 106, 114, 126, 165, 213, 225, 242, 252, 277, 294, 310, 332, 347, 390, 410, 412, 468, 487, 508, 521, 538, 561, 590, 593, 608, 628, 643, 669, 680, 710, 719, 755, 769, 782, 792, 810, 830, 847, 847, 851, 860, 893, 917, 924, 930, 954, 967, 988, 990, 1007, 1019, 1034, 1041, 1049, 1063, 1090, 1103, 1117, 1129, 1150, 1168, 1173, 1192, 1197, 1203, 1210, 1240, 1249, 1259, 1264, 1279, 1305, 1313, 1332, 1333, 1343, 1358, 1362, 1381, 1386, 1404, 1412, 1421, 1457, 1472, 1475, 1488, 1493, 1494, 1507, 1507, 1516, 1524, 1534, 1594, 1635, 1656, 1744, 2945, 2948, 2997, 3036, 3039, 3043, 3050, 3112, 3116, 3126, 3169, 3179, 3189, 3197, 3198, 3208, 3226, 3492, 3509, 3510, 3564
Zero-point energy: 229.7 kcal/mol
Entropy at 298.15 K (vibrations below 60 cm^-1 counted as 60): 627.3 J/(mol K)
Rotational constants (GHz): 0.293, 0.131, 0.099